Reaction thermochemistry, computed (isolated molecules, 298.15 K, ±0.4 kcal/mol):

reaction	type	heat of reaction (kcal/mol)
OC=CCS + hydrogen bromide (Br) -> OC(Br)CCS	addition of hydrogen bromide to the C=C bond	-16.6
OC=CCS + hydrogen chloride (Cl) -> OC(Cl)CCS	addition of hydrogen chloride to the C=C bond	-15.1
OC=CCS + hydrogen chloride (Cl) -> OCC(Cl)CS	addition of hydrogen chloride to the C=C bond	-11.9
OC=CCS + methane (C) -> CC=CO + methanethiol (CS)	exchange of groups with methane	4.7